# Calculated isomers (isolated molecules, 298.15 K)

## C10H10O2 (±0.9 kJ/mol)

{"isomer": "O=C(/C=C/O)Cc1ccccc1", "relative_enthalpy_kj_per_mol": 33.9}
{"isomer": "O=C(/C=C\\O)Cc1ccccc1", "relative_enthalpy_kj_per_mol": 0.0}

## C9H19ClO (±2 kJ/mol)

{"isomer": "COC[C@@H](Cl)CCC(C)(C)C", "relative_enthalpy_kj_per_mol": 43.6}
{"isomer": "CC(C)(C)CC[C@@H](Cl)CCO", "relative_enthalpy_kj_per_mol": 0.0}

## C5H7N5O2S (±2 kJ/mol)

{"isomer": "N#Cc1n[nH]c(S(N)(=O)=O)c1CN", "relative_enthalpy_kj_per_mol": 0.0}
{"isomer": "CN/C(=N\\O)c1snnc1C(N)=O", "relative_enthalpy_kj_per_mol": 73.6}
{"isomer": "CC(=O)[C@@H](N/C=N/O)c1nnsn1", "relative_enthalpy_kj_per_mol": 146.5}
{"isomer": "NS(=O)(=O)c1nnc2c(n1)CCN2", "relative_enthalpy_kj_per_mol": 44.5}
{"isomer": "OCCNC#CN(O)c1nnns1", "relative_enthalpy_kj_per_mol": 447.9}